Geometry (computed, gas phase, Å, at the energy minimum)

29
C12H12F3NO
C 0.7913 -3.4119 0.3962
C 1.0255 3.1980 -1.8121
H -0.0764 2.2226 -4.7280
H 1.3819 3.5022 0.2688
H -0.4425 -0.2185 -0.7977
C 0.4756 1.5874 -0.0709
H 1.1409 -4.3520 -0.0027
O -0.1659 -1.0124 1.2971
C -0.5229 -2.1226 2.0755
N 0.6004 2.6899 -4.1478
H 0.2018 0.0410 3.0528
H 1.1108 -2.4998 -0.0857
H -0.1355 -2.0249 3.0954
H -0.3883 0.4360 -3.1541
C -2.0426 -2.1586 2.2144
H 0.6018 3.6816 -4.3193
C 0.5258 2.3441 -2.7962
F -2.6532 -2.2821 1.0407
C -0.0211 0.7368 -1.0683
F -2.4938 -1.0445 2.7940
H -0.3311 -4.3038 1.9353
C 0.0041 1.1102 -2.4033
C 0.9937 2.8224 -0.4788
C 0.4709 1.2752 1.3559
H 1.4422 4.1560 -2.0948
C -0.0112 -3.3883 1.4553
C 0.1725 0.1285 1.9747
H 0.7569 2.0796 2.0209
F -2.4115 -3.1922 2.9828

Structure: C=C[C@@H](O/C=C\c1ccc(N)cc1)C(F)(F)F

32
C13H15NO3
C -0.9450 1.2082 0.6016
H 2.5994 -5.4913 0.7923
O 2.1540 -1.6066 -0.8921
N -3.5786 4.5074 0.7686
C -1.4818 3.4452 1.3761
H -1.1916 4.3391 1.9135
C 0.9459 -0.2027 1.3474
C 1.4041 -1.7407 -2.0064
C 2.0388 -1.0182 -3.1540
C -0.6082 2.3726 1.3001
C 1.9884 -4.6291 0.5699
H -3.4605 5.0984 1.5747
O 0.3648 -2.3479 -2.0500
O 1.8107 -1.2624 1.3331
C -0.0637 0.0389 0.5049
C 2.4771 -3.3950 0.6491
H 3.5013 -3.1978 0.9375
H 1.4599 -1.1912 -4.0537
H 3.0620 -1.3616 -3.2861
C -2.1860 1.1800 -0.0391
H -2.4711 0.2984 -0.5990
H 0.9630 -4.8035 0.2732
C 1.6514 -2.2017 0.3172
H -0.2947 -0.6558 -0.2922
C -3.0656 2.2511 0.0296
H 0.3592 2.4571 1.7763
H 0.6063 -2.4655 0.1689
C -2.7280 3.3978 0.7465
H 2.0718 0.0460 -2.9280
H 1.1845 0.4484 2.1748
H -4.5492 4.2820 0.6262
H -4.0188 2.2005 -0.4809

Structure: C=C[C@@H](O/C=C/c1ccc(N)cc1)OC(C)=O

29
C12H11NO5
H 3.5816 3.0327 -0.3612
H 1.6964 2.9843 1.2606
O 2.7108 0.1527 2.1155
H -2.1046 1.8809 -0.7544
O 3.8656 2.0810 2.1906
C -1.3290 1.2433 -0.3526
H 4.4098 1.5481 2.7843
C -1.6270 -0.1846 -0.2958
C 1.9866 2.0419 0.7832
O 0.8551 1.2378 0.5600
H -3.5297 0.1131 -1.2501
C -0.2111 1.8798 0.0209
C -1.1142 -2.4852 0.2690
O -3.7985 -4.5918 -0.7045
C -3.2159 -1.9514 -0.8157
C 2.8633 1.2867 1.7687
C -0.7624 -1.1438 0.2563
C 2.7659 2.3305 -0.4733
C -2.8530 -0.6156 -0.8247
H 3.0945 1.9946 -2.5152
H -0.1139 2.9532 -0.0900
C 2.5007 1.7597 -1.6447
H 1.6928 1.0512 -1.7589
H -4.1564 -2.2888 -1.2207
C -2.3329 -2.8692 -0.2680
H -0.4587 -3.2305 0.6902
N -2.7024 -4.2868 -0.2552
O -1.8942 -5.0812 0.2034
H 0.1810 -0.8425 0.6821

Structure: C=C[C@@H](O/C=C\c1ccc([N+](=O)[O-])cc1)C(=O)O

34
C13H16N2O3
H 1.5488 -0.4176 4.4356
H -1.9898 2.7023 -1.7963
N -2.2261 0.6890 -1.3402
H 2.1017 -0.4072 -1.0999
H -3.9255 -0.0181 -0.3507
O 3.4130 0.1733 5.8071
N 4.0620 0.3574 4.7864
H 5.1168 0.6923 2.3733
H -0.5901 -0.4321 0.3774
C 2.0910 -0.2138 1.0724
H -2.2305 -1.3372 -1.0198
C 3.3831 0.1647 3.5050
C -1.8145 1.7358 -2.2647
H 3.9652 0.3589 0.1976
C 0.1374 -0.5022 -0.4212
C 2.0563 -0.2444 3.4999
H 0.3986 -0.7843 2.2830
C 3.4314 0.1891 1.1227
H -2.3673 1.7074 -3.2122
H -3.4266 -2.1282 -4.4116
C -3.1596 -1.8733 -3.3966
H -3.7419 -2.3222 -2.6020
C 1.4568 -0.3895 -0.2304
C 4.0851 0.3809 2.3303
C -1.7892 -0.6351 -1.7356
O -0.3692 -0.7020 -1.6614
C -3.6545 0.7371 -1.0881
H -4.2539 0.5710 -1.9934
H -0.7512 1.6404 -2.4719
H -3.9060 1.7161 -0.6848
C 1.4217 -0.4373 2.2854
H -1.5623 -0.6128 -3.9283
O 5.2386 0.6908 4.7629
C -2.1493 -1.0492 -3.1298

Structure: C=C[C@@H](O/C=C/c1ccc([N+](=O)[O-])cc1)N(C)C

33
C14H18O
C -0.3436 3.6532 0.9332
H 0.1041 -0.7539 -3.1586
H -3.3760 1.9472 2.5789
H -1.1875 5.5019 1.6338
C 0.8678 -0.2027 -2.6057
C 2.2611 -2.2707 -2.3585
C 0.8805 -3.8153 0.6483
H 2.8265 -2.9116 -1.6850
H 0.5118 4.1276 0.4719
C -2.5228 2.4257 2.1155
H 2.3300 -0.5517 -1.0752
H -3.1375 4.3939 2.6927
H 1.5782 0.1964 -3.3291
H 2.9431 -1.8766 -3.1106
C -2.3894 3.8055 2.1800
H 0.3846 0.6293 -2.0992
C 1.2365 -2.5506 0.4345
H 0.2724 1.6837 0.3585
C -1.0791 -0.7660 0.8077
H 1.3695 -4.4212 1.3972
C -1.2962 4.4277 1.5867
H 2.0241 -2.0927 1.0235
C -0.4756 2.2716 0.8656
C 1.5759 -1.1262 -1.6222
C -1.5749 1.6315 1.4561
H -2.6529 -0.1762 1.9706
H 0.0906 -4.2789 0.0710
C -1.7916 0.1868 1.4257
H -0.2063 -2.2099 -1.0988
H 1.5231 -2.8907 -2.8716
C 0.5955 -1.6643 -0.5859
H -1.3703 -1.8065 0.8823
O 0.0285 -0.5166 0.0666

Structure: C=C[C@@H](O/C=C\c1ccccc1)C(C)C

26
C11H11NO3
H 3.9168 -1.1971 1.4048
C 0.1567 1.5560 -0.7596
O 0.5894 2.4654 2.0895
C -3.2377 -1.9637 -1.4270
H -3.0011 -0.0999 -2.4565
C 3.1172 -0.5990 0.9949
H 0.4657 2.5488 -1.0617
N 1.6930 2.5862 1.6041
H 2.5073 2.2885 -0.2819
H -4.0614 -2.2847 -2.0490
C -1.7260 -2.3435 0.4010
C -2.7807 -2.7766 -0.3961
O 1.0396 0.8859 0.0505
C -1.5670 -0.2908 -0.8720
H 4.0200 1.2472 1.4854
C -0.9914 1.0192 -1.1773
H -1.3748 -2.9643 1.2134
H -0.3160 -0.7850 0.8070
C -1.1210 -1.1148 0.1697
C 2.1165 1.6131 0.4826
H -3.2459 -3.7341 -0.2102
C 3.1823 0.7276 1.0424
O 2.5403 3.4100 1.9098
H -1.5604 1.6450 -1.8519
C -2.6387 -0.7330 -1.6569
H 2.2772 -1.1064 0.5448

Structure: C=C[C@@H](O/C=C\c1ccccc1)[N+](=O)[O-]